## Reaction enthalpies from bond strengths, calculated (isolated molecules, 298.15 K, bond dissociation enthalpies in kcal/mol, from a machine-learned potential, ±0.4 kcal/mol)

CCC=CBr + N -> CN + CC=CBr: ΔH 10.5 kcal/mol
  broken: C-C in CCC=CBr 74.1, N-H in N 107.2
  formed: C-N in CN 84.2, C-H in CC=CBr 86.6